# Enthalpies of isomers (computed, isolated molecules, 298.15 K)

## C7H15NO3SSi (±0.2 kcal/mol)

| isomer | relative enthalpy (kcal/mol) |
| --- | --- |
| C[S@](=O)/C=N\OC(=O)C[Si](C)(C)C | 0.0 |
| C[S@](=O)/C=N/OC(=O)C[Si](C)(C)C | 0.5 |

## C17H22N2O (±0.9 kcal/mol)

| isomer | relative enthalpy (kcal/mol) |
| --- | --- |
| O=C(Nc1cccnc1)[C@H]1CC[C@H]2C[C@@H]3CCC[C@@H]3[C@H]21 | 0.0 |
| O=C(Nc1cccc2c1NCC2)[C@H]1C[C@@H]2CCCC[C@@H]21 | 11.2 |
| C[C@H]1C[C@H]2OCC[C@H]2N[C@@H]1Cc1cccc2c[nH]cc12 | 22.8 |
| c1ccc(/N=N/[C@H]2C[C@@H]3CCC[C@@H]4CCO[C@@]43C2)cc1 | 39.5 |

## C7H12O2S (±0.2 kcal/mol)

| isomer | relative enthalpy (kcal/mol) |
| --- | --- |
| C[S@](=O)[C@@H](C=O)CC1CC1 | 0.0 |
| C[S@](=O)[C@H](C=O)CC1CC1 | 0.1 |

## C12H14N4O2S (±0.3 kcal/mol)

| isomer | relative enthalpy (kcal/mol) |
| --- | --- |
| C[C@H](CC(=O)[C@@H]1CCc2ncoc2N1)c1ncns1 | 0.0 |
| C[C@H](CC(=O)[C@H]1CCc2ncoc2N1)c1ncns1 | 1.4 |

## C12H15NO3 (±0.7 kcal/mol)

| isomer | relative enthalpy (kcal/mol) |
| --- | --- |
| CCc1cc(NC(C)=O)cc(C(=O)OC)c1 | 0.0 |
| CCc1cccc(NC(=O)COC(C)=O)c1 | 2.3 |
| CCCC(=O)Nc1cccc(OC(C)=O)c1 | 3.3 |

## C6H11BrSi (±0.4 kcal/mol)

| isomer | relative enthalpy (kcal/mol) |
| --- | --- |
| C[Si](C)(C)C=C=CBr | 0.0 |
| C[Si](C)(C)CC#CBr | 7.3 |
| C#CCCC[C@H]([SiH3])Br | 32.1 |